# Proton affinities of FC(F)(F)OCBr (computed, isolated molecules, 298.15 K, machine-learned potential, ±0.4 kcal/mol)

ion formed,atom,proton affinity (kcal/mol)
FC(F)(F)[OH+]CBr,O,156.2